Bond dissociation enthalpy by substituent (computed, isolated molecules, 298.15 K, machine-learned potential, ±2 kJ/mol)

| substituent | molecule | product | bond dissociation enthalpy (kJ/mol) |
| --- | --- | --- | --- |
| 2-furyl | C#Cc1ccnc(-c2ccco2)n1 | C#Cc1[c]cnc(-c2ccco2)n1 + [H] | 484 |
| tert-butyl | C#Cc1ccnc(C(C)(C)C)n1 | C#Cc1[c]cnc(C(C)(C)C)n1 + [H] | 482 |
| chloromethyl | C#Cc1ccnc(CCl)n1 | C#Cc1[c]cnc(CCl)n1 + [H] | 483 |
| 4-cyanophenyl | C#Cc1ccnc(-c2ccc(C#N)cc2)n1 | C#Cc1[c]cnc(-c2ccc(C#N)cc2)n1 + [H] | 484 |
| ethynyl | C#Cc1ccnc(C#C)n1 | C#Cc1[c]cnc(C#C)n1 + [H] | 483 |
| chloro | C#Cc1ccnc(Cl)n1 | C#Cc1[c]cnc(Cl)n1 + [H] | 486 |
| cyano | C#Cc1ccnc(C#N)n1 | C#Cc1[c]cnc(C#N)n1 + [H] | 485 |
| cyclopropyl | C#Cc1ccnc(C2CC2)n1 | C#Cc1[c]cnc(C2CC2)n1 + [H] | 503 |

| substituent | molecule | product | bond dissociation enthalpy (kJ/mol) |
| --- | --- | --- | --- |
| acetyl | CC(=O)CSSCCF | CC(=O)C[S] + FCC[S] | 276 |
| methylsulfonyl | CS(=O)(=O)CSSCCF | CS(=O)(=O)C[S] + FCC[S] | 274 |
| H | CSSCCF | C[S] + FCC[S] | 271 |
| chloro | FCCSSCCl | FCC[S] + [S]CCl | 277 |
| formyl | O=CCSSCCF | O=CC[S] + FCC[S] | 275 |
| tert-butyl | CC(C)(C)CSSCCF | CC(C)(C)C[S] + FCC[S] | 272 |

| substituent | molecule | product | bond dissociation enthalpy (kJ/mol) |
| --- | --- | --- | --- |
| amino | N#Cc1cc(N)n[nH]1 | N#Cc1[c]c(N)n[nH]1 + [H] | 510 |
| vinyl | C=Cc1cc(C#N)[nH]n1 | C=Cc1[c]c(C#N)[nH]n1 + [H] | 508 |
| hydroxymethyl | N#Cc1cc(CO)n[nH]1 | N#Cc1[c]c(CO)n[nH]1 + [H] | 510 |
| acetyl | CC(=O)c1cc(C#N)[nH]n1 | CC(=O)c1[c]c(C#N)[nH]n1 + [H] | 516 |
| H | N#Cc1ccn[nH]1 | N#Cc1[c]cn[nH]1 + [H] | 510 |
| bromo | N#Cc1cc(Br)n[nH]1 | N#Cc1[c]c(Br)n[nH]1 + [H] | 515 |
| methoxycarbonyl | COC(=O)c1cc(C#N)[nH]n1 | COC(=O)c1[c]c(C#N)[nH]n1 + [H] | 516 |
| ethynyl | C#Cc1cc(C#N)[nH]n1 | C#Cc1[c]c(C#N)[nH]n1 + [H] | 513 |